Computed effects of one substituent (gas phase, 298.15 K, machine-learned potential, ±0.5 kcal/mol):

Exchange of chlorine for hydroxyl with O

substituent: molecule; product; reaction enthalpy (kcal/mol)
methoxymethyl: COCC(Cl)CN; COCC(O)CN + Cl; 3.5
H: NCCCl; NCCO + Cl; 4.8
methoxy: COC(Cl)CN; COC(O)CN + Cl; -0.8
methyl: CC(Cl)CN; CC(O)CN + Cl; 3.7
2-thienyl: NCC(Cl)c1cccs1; NCC(O)c1cccs1 + Cl; 2.8
dimethylphosphino: CP(C)C(Cl)CN; CP(C)C(O)CN + Cl; 5.3
trifluoromethoxy: NCC(Cl)OC(F)(F)F; NCC(O)OC(F)(F)F + Cl; -2.6
hydroxy: NCC(O)Cl; NCC(O)O + Cl; 0.3

Proton affinity

substituent: molecule; product; proton affinity (kcal/mol)
dimethylamino: CN(C)c1ccc(C(=O)O)nn1; CN(C)c1ccc(C(=O)O)n[nH+]1; 224.6
aminomethyl: NCc1ccc(C(=O)O)nn1; NCc1ccc(C(=O)O)n[nH+]1; 222.9
amino: Nc1ccc(C(=O)O)nn1; Nc1ccc(C(=O)O)n[nH+]1; 217.5
hydroxymethyl: O=C(O)c1ccc(CO)nn1; O=C(O)c1ccc(CO)[nH+]n1; 217.8
bromo: O=C(O)c1ccc(Br)nn1; O=C(O)c1ccc(Br)[nH+]n1; 207.9
acetyl: CC(=O)c1ccc(C(=O)O)nn1; CC(=O)c1ccc(C(=O)O)n[nH+]1; 210.3
cyano: N#Cc1ccc(C(=O)O)nn1; N#Cc1ccc(C(=O)O)n[nH+]1; 198.7
hydroxy: O=C(O)c1ccc(O)nn1; O=C(O)c1ccc(O)[nH+]n1; 208.1